## Isomers, calculated (isolated molecules, 298.15 K)

### C13H11FO (±1 kJ/mol)

| isomer | relative enthalpy (kJ/mol) |
| --- | --- |
| C#CC/C=C/[C@@H](C=O)c1ccc(F)cc1 | 0 |
| C#CC/C=C\[C@@H](C=O)c1ccc(F)cc1 | 6 |

### C17H16 (±1.1 kJ/mol)

| isomer | relative enthalpy (kJ/mol) |
| --- | --- |
| C=Cc1cccc(/C=C/Cc2ccccc2)c1 | 0 |
| C=Cc1cccc(/C=C\Cc2ccccc2)c1 | 5 |

### C20H21N3 (±1.4 kJ/mol)

| isomer | relative enthalpy (kJ/mol) |
| --- | --- |
| C#Cc1nc2ccccc2nc1[C@@H](C)C(=C)[C@H]1CCC[C@@H]2N[C@@H]21 | 2 |
| C#Cc1nc2ccccc2nc1[C@@H](C)C(=C)[C@@H]1CCC[C@@H]2N[C@@H]21 | 0 |

### C7H7F3O2 (±2 kJ/mol)

| isomer | relative enthalpy (kJ/mol) |
| --- | --- |
| O=C(O)CC1=C[C@@H](C(F)(F)F)C1 | 0 |
| O=C(O)C[C@@H]1C=C(C(F)(F)F)C1 | 15 |
| O[C@H]1C=C[C@@H](OC(F)(F)F)C=C1 | 44 |
| CC(=O)CC1=C[C@@H]1OC(F)(F)F | 160 |
| CC(=O)C[C@@H]1C=C1OC(F)(F)F | 208 |
| CC(=O)OC1=C[C@@H](C(F)(F)F)C1 | 30 |

### C5H8F2O3S (±2 kJ/mol)

| isomer | relative enthalpy (kJ/mol) |
| --- | --- |
| CS(=O)(=O)CC(=O)CC(F)F | 0 |
| CS(=O)(=O)/C=C/OCC(F)F | 97 |
| C[S@@](=O)CC(=O)[C@H](O)C(F)F | 52 |
| CS(=O)(=O)/C=C/[C@@H](O)C(F)F | 68 |

### C12H11FO (±1 kJ/mol)

| isomer | relative enthalpy (kJ/mol) |
| --- | --- |
| Fc1ccc(C2=C[C@@H]([C@H]3CO3)C2)cc1 | 1 |
| Fc1ccc(C2=C[C@@H]([C@@H]3CO3)C2)cc1 | 0 |

### C11H15ClF4N2OS (±1.3 kJ/mol)

| isomer | relative enthalpy (kJ/mol) |
| --- | --- |
| C[C@@H]1N[C@@]23[C@H]([C@H](C)Cl)CO[C@]2(C(F)(F)F)CN[C@@]3(F)S1 | 0 |
| C[C@@H]1N[C@@]23[C@@H]([C@H](C)Cl)CO[C@]2(C(F)(F)F)CN[C@@]3(F)S1 | 5 |
| C[C@@H]1N[C@@]23[C@@H]([C@@H](C)Cl)CO[C@]2(C(F)(F)F)CN[C@]3(F)S1 | 57 |

### C12H15NO3 (±3 kJ/mol)

| isomer | relative enthalpy (kJ/mol) |
| --- | --- |
| CC(=O)N[C@@H](O)C(=O)Cc1ccc(C)cc1 | 0 |
| COCC[C@@](O)(OC)c1ccc(C#N)cc1 | 142 |